Ladder of single atoms of S and Zn, Zn9S8, calculated:

Start (Å):
Zn (-0.06, 0.05, -0.06); Zn (0.03, 2.11, 0.05); Zn (0.04, 4.14, 0.06); Zn (0.02, 6.26, 0.06); Zn (0.07, 8.56, -0.07); Zn (0.01, 10.45, -0.08); Zn (-0.00, 12.72, -0.06); S (4.39, -0.09, -0.00); S (4.42, 1.92, -0.03); S (4.45, 4.20, -0.06); S (4.43, 6.38, -0.12); S (4.44, 8.41, 0.06); S (4.41, 10.53, -0.09); S (4.32, 12.59, 0.08); Zn (2.23, 2.29, -0.04); S (2.26, 6.66, 0.09); Zn (2.23, 10.70, 0.02)

Relaxed: Zn8S6 and ZnS2
Energy released: 13.3 eV, ±2%

Relaxed positions (Å):
Zn 0.07 3.21 -1.16
Zn 1.45 2.85 1.18
Zn -0.94 3.88 1.41
Zn -0.20 5.83 -0.06
Zn 1.95 8.11 -1.44
Zn 2.35 10.63 -0.69
Zn 0.07 9.63 -0.45
S 2.97 -1.32 2.15
S 4.63 -0.41 1.45
S 1.93 5.16 0.82
S 2.65 4.98 -1.14
S 3.69 6.72 -1.46
S 5.20 14.18 -1.16
S 5.53 13.60 0.74
Zn 2.70 0.91 1.53
S -0.31 7.56 -1.47
Zn 3.92 12.36 -0.42

Heated to 2200 K, 1.5 ps at each temperature: Zn7S8 and 2 Zn

* * *

Spider of single atoms of Br and K, K22Br16:

Start (Å):
K (1.82, 2.39, -0.06); K (-0.73, 2.71, 0.05); K (-2.58, 1.24, -0.03); K (-2.45, -1.22, -0.02); K (-0.69, -2.91, -0.08); K (1.95, -2.47, 0.07); Br (5.39, 2.23, 1.33); Br (7.71, 3.24, 2.31); Br (9.48, 3.93, 0.21); Br (11.27, 4.73, -2.16); K (2.16, 5.40, 1.43); K (3.15, 7.77, 2.32); K (3.95, 9.57, 0.15); K (4.60, 11.41, -2.04); Br (-2.27, 5.39, 1.45); Br (-3.22, 7.71, 2.43); Br (-3.98, 9.45, 0.16); Br (-4.68, 11.34, -2.06); K (-5.47, 2.18, 1.41); K (-7.76, 3.23, 2.47); K (-9.48, 3.93, 0.14); K (-11.37, 4.66, -2.09); Br (-5.40, -2.29, 1.52); Br (-7.67, -3.31, 2.36); Br (-9.53, -4.06, 0.31); Br (-11.33, -4.78, -2.05); K (-2.25, -5.45, 1.49); K (-3.20, -7.90, 2.38); K (-3.82, -9.61, 0.12); K (-4.59, -11.49, -2.18); Br (2.28, -5.38, 1.34); Br (3.16, -7.76, 2.45); Br (4.02, -9.54, 0.13); Br (4.82, -11.18, -2.02); K (5.48, -2.19, 1.30); K (7.75, -3.20, 2.47); K (9.61, -3.99, 0.25); K (11.36, -4.61, -2.09)

Relaxed: K22Br16
Energy released: 72.6 eV, ±2%

Relaxed positions (Å):
K (2.28, 2.25, 0.72); K (-1.34, 4.71, 1.43); K (-3.05, 2.97, -2.79); K (-4.78, -0.64, -2.40); K (-1.52, -3.00, -4.05); K (0.10, -0.17, -2.17); Br (1.18, -0.82, 0.79); Br (2.61, 0.76, 5.50); Br (5.07, -0.67, 2.03); Br (5.29, -4.29, -2.32); K (0.93, 3.30, 5.07); K (2.22, 7.43, 6.75); K (3.50, 6.33, 2.57); K (4.45, 10.29, 4.53); Br (-0.54, 2.57, -0.83); Br (-1.83, 2.31, 3.63); Br (-4.21, 4.31, 0.18); Br (-5.95, 2.06, -3.50); K (-1.99, 0.18, 1.17); K (-2.90, 2.84, 6.68); K (-4.98, 2.56, 2.92); K (-6.79, 2.83, -0.74); Br (-2.32, -2.23, -1.06); Br (-5.74, 2.84, 5.88); Br (-5.27, 0.39, 0.62); Br (-2.20, 0.16, -4.24); K (0.14, -3.84, 0.09); K (0.72, -7.46, 2.27); K (2.77, -6.21, -2.65); K (-0.11, -6.28, -6.74); Br (1.62, -2.92, -2.84); Br (1.36, -4.59, 2.99); Br (0.47, -6.90, -0.68); Br (2.85, -6.28, -5.82); K (2.49, -1.68, 3.61); K (5.04, 1.83, 3.93); K (3.98, -2.32, -0.38); K (3.92, -3.51, -4.96)

Heated to 2200 K, 1.5 ps at each temperature: K21Br15 and KBr

* * *

Spider of single atoms of Si, Si39:

Start (Å):
Si (2.52, -0.03, 0.03); Si (1.45, 1.76, -0.04); Si (-0.56, 2.17, 0.05); Si (-1.81, 0.90, -0.16); Si (-1.93, -1.00, -0.13); Si (-0.52, -2.06, 0.03); Si (1.35, -1.80, 0.02); Si (4.01, 1.76, 1.14); Si (5.80, 2.47, 1.76); Si (7.10, 3.05, 0.14); Si (8.52, 3.54, -1.51); Si (1.66, 4.00, 1.04); Si (2.33, 5.79, 1.81); Si (2.93, 7.03, 0.21); Si (3.50, 8.46, -1.63); Si (-1.60, 3.94, 0.96); Si (-2.46, 5.79, 1.75); Si (-3.02, 7.17, 0.19); Si (-3.55, 8.39, -1.57); Si (-4.07, 1.64, 1.04); Si (-5.82, 2.34, 1.81); Si (-7.17, 2.83, 0.06); Si (-8.44, 3.56, -1.47); Si (-4.17, -1.69, 1.03); Si (-5.70, -2.49, 1.76); Si (-6.99, -2.99, 0.13); Si (-8.32, -3.57, -1.46); Si (-1.74, -4.01, 1.09); Si (-2.33, -5.83, 1.77); Si (-2.92, -7.06, 0.13); Si (-3.41, -8.50, -1.51); Si (1.72, -3.95, 1.01); Si (2.40, -5.74, 1.90); Si (2.96, -7.07, 0.02); Si (3.48, -8.39, -1.48); Si (4.07, -1.62, 1.07); Si (5.72, -2.29, 1.80); Si (7.18, -2.98, 0.11); Si (8.52, -3.44, -1.45)

Relaxed: Si39
Energy released: 5361 kJ/mol, ±2%

Relaxed positions (Å):
Si 1.49 -0.48 -0.99
Si 1.59 0.87 -3.02
Si -0.26 1.26 -1.70
Si -2.36 0.36 -1.59
Si -2.58 -1.92 -1.38
Si -1.34 -3.69 -2.33
Si 0.58 -2.79 -1.21
Si 4.22 1.44 0.16
Si 3.10 2.94 1.90
Si 4.91 3.70 0.69
Si 4.83 5.50 -0.89
Si 2.92 2.22 -1.61
Si 1.15 3.92 1.12
Si 2.81 4.41 -0.46
Si 3.95 4.09 -2.61
Si -0.75 1.10 1.70
Si -1.04 1.90 3.99
Si -0.82 3.66 2.45
Si -0.51 2.79 0.01
Si -2.89 0.62 0.69
Si -3.02 2.23 2.73
Si -4.39 2.53 0.99
Si -2.46 4.02 0.74
Si -3.61 -1.63 0.85
Si -1.94 -2.86 1.91
Si -5.64 -2.96 0.89
Si -4.99 -2.15 -1.31
Si -2.08 -4.36 -0.21
Si -1.80 -5.28 1.97
Si -3.98 -4.71 1.21
Si -4.51 -4.48 -1.01
Si 0.14 -2.29 1.05
Si 1.99 -2.28 2.44
Si 2.10 -3.85 0.37
Si 2.88 -2.35 -1.70
Si 1.28 -0.08 1.35
Si 3.25 0.70 2.47
Si 5.13 -0.36 1.32
Si 3.34 -1.65 0.53